# Computed proton affinities of CCCCCCCSC (gas phase, 298.15 K, ±0.5 kcal/mol)

ion formed,atom,proton affinity (kcal/mol)
CCCCCCC[SH+]C,S,205.3